## Vibrations, calculated (isolated molecules, harmonic)

### N#C[C@@H](CC(F)F)C1CCC1, C8H11F2N

Harmonic vibrations (cm^-1): 48, 61, 86, 99, 112, 155, 234, 252, 312, 376, 431, 488, 496, 566, 601, 664, 783, 799, 851, 915, 922, 939, 967, 989, 1040, 1081, 1103, 1120, 1136, 1157, 1176, 1207, 1225, 1250, 1262, 1265, 1276, 1293, 1299, 1339, 1367, 1398, 1409, 1449, 1483, 1484, 1492, 1519, 2288, 3048, 3053, 3058, 3064, 3068, 3075, 3101, 3121, 3126, 3130, 3142
Zero-point energy: 4.913 eV
Entropy at 298.15 K (vibrations below 60 cm^-1 counted as 60): 440.8 J/(mol K)
Rotational constants (GHz): 1.704, 0.615, 0.506

### C#Cc1cncc(Cl)c1, C7H4ClN

Harmonic vibrations (cm^-1): 125, 128, 192, 283, 351, 415, 456, 480, 528, 577, 639, 671, 680, 711, 888, 908, 938, 969, 1040, 1128, 1172, 1236, 1245, 1337, 1442, 1463, 1590, 1626, 2171, 3190, 3194, 3217, 3461
Zero-point energy: 2.384 eV
Entropy at 298.15 K (vibrations below 60 cm^-1 counted as 60): 363.3 J/(mol K)
Rotational constants (GHz): 2.894, 0.890, 0.681

### COc1nc(S)nc2scnc12, C6H5N3OS2

Harmonic vibrations (cm^-1): 86, 112, 166, 171, 198, 215, 234, 324, 333, 363, 390, 433, 541, 548, 610, 647, 696, 702, 781, 793, 833, 844, 910, 940, 971, 1082, 1184, 1209, 1217, 1282, 1305, 1342, 1378, 1430, 1486, 1497, 1497, 1508, 1580, 1609, 2721, 3066, 3150, 3184, 3224
Zero-point energy: 3.025 eV
Entropy at 298.15 K (vibrations below 60 cm^-1 counted as 60): 421.6 J/(mol K)
Rotational constants (GHz): 0.987, 0.640, 0.389

### O/N=C/[C@@](O)(c1ccccc1)C1CCC1, C12H15NO2

Harmonic vibrations (cm^-1): 38, 54, 58, 102, 108, 165, 184, 222, 271, 290, 307, 321, 353, 385, 399, 412, 423, 485, 515, 592, 626, 660, 703, 714, 760, 780, 816, 856, 862, 909, 936, 939, 944, 958, 976, 992, 998, 1008, 1017, 1023, 1051, 1066, 1098, 1102, 1140, 1173, 1200, 1204, 1218, 1231, 1258, 1260, 1263, 1278, 1282, 1288, 1325, 1352, 1372, 1409, 1446, 1479, 1482, 1489, 1516, 1530, 1631, 1650, 1704, 3061, 3067, 3071, 3076, 3118, 3131, 3141, 3144, 3171, 3183, 3193, 3206, 3225, 3746, 3840
Zero-point energy: 6.821 eV
Entropy at 298.15 K (vibrations below 60 cm^-1 counted as 60): 492.9 J/(mol K)
Rotational constants (GHz): 0.744, 0.478, 0.353

### C[Si](C)(C)[C@@]12C[C@H](NC(=O)c3nnn[nH]3)S[C@]1(N)C2, C10H18N6OSSi

Harmonic vibrations (cm^-1): 26, 33, 38, 61, 79, 93, 110, 135, 149, 160, 170, 179, 186, 191, 210, 216, 227, 234, 245, 282, 317, 332, 376, 395, 408, 433, 484, 513, 538, 573, 604, 633, 642, 678, 680, 692, 702, 703, 741, 760, 769, 770, 800, 804, 850, 860, 865, 868, 884, 900, 922, 960, 1002, 1003, 1052, 1068, 1069, 1076, 1086, 1107, 1174, 1186, 1209, 1240, 1254, 1264, 1279, 1283, 1287, 1293, 1344, 1357, 1380, 1380, 1457, 1461, 1464, 1468, 1472, 1474, 1479, 1483, 1492, 1521, 1605, 1662, 1738, 3025, 3027, 3028, 3037, 3088, 3100, 3106, 3106, 3108, 3109, 3114, 3128, 3137, 3229, 3500, 3586, 3590, 3652
Zero-point energy: 7.955 eV
Entropy at 298.15 K (vibrations below 60 cm^-1 counted as 60): 626.5 J/(mol K)
Rotational constants (GHz): 0.623, 0.155, 0.145

### CC(=O)N(C)[C@@]1(OC(F)(F)F)[C@H](C)c2cnncc2[C@@H]1P(C)C, C14H19F3N3O2P

Harmonic vibrations (cm^-1): 43, 57, 60, 68, 75, 85, 102, 111, 136, 154, 179, 185, 195, 200, 215, 225, 227, 238, 257, 262, 266, 276, 289, 302, 313, 326, 356, 374, 421, 455, 462, 500, 544, 557, 582, 596, 609, 622, 632, 642, 692, 694, 714, 727, 764, 776, 807, 834, 840, 844, 876, 888, 918, 930, 936, 963, 971, 1004, 1013, 1022, 1029, 1058, 1067, 1104, 1120, 1130, 1155, 1162, 1184, 1188, 1192, 1206, 1234, 1240, 1264, 1278, 1297, 1303, 1318, 1330, 1334, 1370, 1374, 1379, 1416, 1424, 1460, 1466, 1470, 1475, 1484, 1491, 1497, 1499, 1508, 1510, 1524, 1537, 1604, 1625, 1737, 3022, 3038, 3052, 3052, 3053, 3109, 3114, 3117, 3121, 3125, 3127, 3132, 3134, 3154, 3160, 3173, 3177, 3192, 3202
Zero-point energy: 8.909 eV
Entropy at 298.15 K (vibrations below 60 cm^-1 counted as 60): 659.4 J/(mol K)
Rotational constants (GHz): 0.342, 0.217, 0.197